Computed molecules in contact (isolated molecules, best geometry found, against the relaxed molecules far apart, ±0.1 kcal/mol)

pair,energy gained on contact (kcal/mol),closest contact
C with Cc1ccccc1,1.6,H···C 2.98 Å
[C-]#N with CC,3.9,N···H 2.52 Å
C[C@@H](F)C(=O)O with c1cc[nH]c1,7.9,H···C 2.22 Å

20
C and Cc1ccccc1, energy gained on contact 1.6 kcal/mol
C -0.758 -2.439 0.923
H -1.359 -3.052 0.257
H -1.392 -1.704 1.412
H -0.293 -3.071 1.674
H 0.010 -1.922 0.353
C -1.803 1.314 -0.980
C -0.406 0.993 -0.531
C 0.513 0.423 -1.410
C 1.796 0.093 -0.988
C 2.181 0.330 0.327
C 1.274 0.901 1.212
C -0.007 1.230 0.784
H -1.826 1.565 -2.039
H -2.212 2.153 -0.419
H -2.465 0.460 -0.828
H 0.220 0.234 -2.435
H 2.494 -0.349 -1.685
H 3.178 0.076 0.657
H 1.563 1.090 2.237
H -0.708 1.674 1.479

10
[C-]#N and CC, energy gained on contact 3.9 kcal/mol
C -1.079 2.726 0.427
N -1.884 2.036 -0.085
C 0.809 -0.382 0.540
C -0.062 -0.821 -0.628
H 0.911 0.701 0.538
H 0.348 -0.652 1.490
H 1.800 -0.840 0.504
H -0.277 -1.892 -0.592
H 0.430 -0.614 -1.580
H -0.996 -0.262 -0.615

21
C[C@@H](F)C(=O)O and c1cc[nH]c1, energy gained on contact 7.9 kcal/mol
C 2.311 1.644 1.556
C 2.060 1.904 0.087
F 3.244 1.809 -0.606
C 1.079 0.901 -0.491
O 1.368 0.021 -1.256
O -0.144 1.134 -0.004
H 2.711 0.640 1.691
H 3.032 2.365 1.933
H 1.384 1.738 2.115
H 1.658 2.905 -0.070
H -0.769 0.475 -0.358
C -2.786 -0.901 -0.574
C -2.394 -1.652 0.569
C -1.200 -2.261 0.264
N -0.869 -1.923 -1.017
C -1.817 -1.083 -1.535
H -3.682 -0.316 -0.688
H -2.927 -1.740 1.499
H -0.562 -2.894 0.854
H 0.034 -2.068 -1.434
H -1.730 -0.698 -2.535